**Conformers (calculated, isolated molecules, atoms numbered as in the SMILES, hydrogens last, ±0.1 kcal/mol)**

FC(F)(F)O[C@H]1CN[C@H](/C=N/c2ccccc2)C1:

conformer,shape,ΔE (kcal/mol)
1,F1-C2-O5-C6 65°; C2-O5-C6-C7 99°; N8-C9-C10-N11 -116°; C10-N11-C12-C13 138°,0.00
2,F1-C2-O5-C6 176°; C2-O5-C6-C7 151°; N8-C9-C10-N11 -118°; C10-N11-C12-C13 -45°,0.12
3,F1-C2-O5-C6 -64°; C2-O5-C6-C7 152°; N8-C9-C10-N11 128°; C10-N11-C12-C13 -137°,1.30
4,F1-C2-O5-C6 -65°; C2-O5-C6-C7 151°; N8-C9-C10-N11 5°; C10-N11-C12-C13 136°,1.37
5,F1-C2-O5-C6 -56°; C2-O5-C6-C7 87°; N8-C9-C10-N11 123°; C10-N11-C12-C13 -137°,1.40

FC(F)(F)O[C@H]1CN[C@@H](/C=N/c2ccccc2)C1:

conformer,shape,ΔE (kcal/mol)
1,F1-C2-O5-C6 -65°; C2-O5-C6-C7 158°; N8-C9-C10-N11 -10°; C10-N11-C12-C13 -49°,0.00
2,F1-C2-O5-C6 -57°; C2-O5-C6-C7 88°; N8-C9-C10-N11 -7°; C10-N11-C12-C13 137°,0.16
3,F1-C2-O5-C6 -177°; C2-O5-C6-C7 90°; N8-C9-C10-N11 -6°; C10-N11-C12-C13 -46°,0.17
4,F1-C2-O5-C6 64°; C2-O5-C6-C7 96°; N8-C9-C10-N11 -128°; C10-N11-C12-C13 137°,0.65
5,F1-C2-O5-C6 -64°; C2-O5-C6-C7 155°; N8-C9-C10-N11 -126°; C10-N11-C12-C13 -46°,0.80

FC(F)(F)O[C@H]1CN[C@@H](/C=N\c2ccccc2)C1:

conformer,shape,ΔE (kcal/mol)
1,F1-C2-O5-C6 -176°; C2-O5-C6-C7 97°; N8-C9-C10-N11 -106°; C10-N11-C12-C13 -128°,0.00
2,F1-C2-O5-C6 177°; C2-O5-C6-C7 152°; N8-C9-C10-N11 -106°; C10-N11-C12-C13 57°,0.05
3,F1-C2-O5-C6 -65°; C2-O5-C6-C7 152°; N8-C9-C10-N11 -141°; C10-N11-C12-C13 -76°,0.15
4,F1-C2-O5-C6 -63°; C2-O5-C6-C7 154°; N8-C9-C10-N11 -145°; C10-N11-C12-C13 -76°,0.17
5,F1-C2-O5-C6 56°; C2-O5-C6-C7 151°; N8-C9-C10-N11 -134°; C10-N11-C12-C13 86°,0.44

FC(F)(F)O[C@H]1CN[C@H]2CCOC[C@H]2C1:

conformer,shape,ΔE (kcal/mol)
1,F1-C2-O5-C6 53°; C2-O5-C6-C7 148°,0.00
2,F1-C2-O5-C6 -58°; C2-O5-C6-C7 100°,0.18
3,F1-C2-O5-C6 57°; C2-O5-C6-C7 135°,0.99
4,F1-C2-O5-C6 177°; C2-O5-C6-C7 135°,1.00
5,F1-C2-O5-C6 77°; C2-O5-C6-C7 172°,1.83